Computed geometry and vibrations of O=[N+]([O-])c1ccc([C@H]2C[C@H]2CF)cc1, C10H10FNO2 (gas phase, Å, at the energy minimum)

Harmonic vibrations (cm^-1): 28, 51, 62, 94, 139, 161, 231, 260, 303, 323, 405, 419, 475, 485, 532, 546, 634, 639, 708, 754, 776, 833, 851, 855, 868, 881, 923, 979, 988, 1000, 1036, 1045, 1052, 1076, 1092, 1122, 1133, 1137, 1188, 1197, 1203, 1252, 1290, 1318, 1341, 1374, 1386, 1411, 1435, 1453, 1506, 1516, 1539, 1583, 1650, 1652, 3058, 3111, 3142, 3154, 3180, 3193, 3203, 3235, 3235, 3237
Zero-point energy: 117.1 kcal/mol
Entropy at 298.15 K (vibrations below 60 cm^-1 counted as 60): 461.0 J/(mol K)
Rotational constants (GHz): 1.543, 0.359, 0.315

24
C10H10FNO2
C -0.1489 0.6032 -0.1874
O 3.2569 -1.6067 -2.9686
H 1.7516 0.9593 0.7414
C 1.2867 -0.7812 -2.1028
H -1.8773 0.0693 -1.3387
H -0.4867 -1.1397 1.8386
C -1.0318 0.8901 2.2561
H -1.0084 1.6492 3.0250
C 1.2424 0.5051 -0.0965
H -2.5631 -0.0853 0.9894
C -0.8018 -0.0060 -1.2589
O 1.4241 -2.0023 -4.0529
C -0.9108 1.3784 0.8335
C -0.4352 -0.4168 2.6530
H 3.0431 -0.2821 -0.9913
H -0.5791 -1.1752 -3.0642
H -3.0192 1.5922 1.5307
H -0.9278 -0.8282 3.5331
H -0.8193 2.4522 0.7330
C -0.0901 -0.7020 -2.2277
F 0.9078 -0.2454 2.9788
C 1.9704 -0.1890 -1.0512
C -2.2307 0.8800 1.3459
N 2.0472 -1.5194 -3.1183